Calculated reaction energies (isolated molecules, 298.15 K, ±0.5 kcal/mol)

{"reaction": "CC(Br)CC#N + water (O) = CC(Br)CC(N)=O", "type": "addition of water to the C≡N bond", "heat_of_reaction_kcal_per_mol": -18.3}
{"reaction": "CC(Br)CC#N + hydrogen chloride (Cl) = CC(Cl)CC#N + hydrogen bromide (Br)", "type": "exchange of bromine for chlorine", "heat_of_reaction_kcal_per_mol": 1.7}
{"reaction": "CC(Br)CC#N + ammonia (N) = CC(N)CC#N + hydrogen bromide (Br)", "type": "exchange of bromine for amino", "heat_of_reaction_kcal_per_mol": 2.6}
{"reaction": "CC(Br)CC#N + chlorine (ClCl) = CC(Cl)(Br)CC#N + hydrogen chloride (Cl)", "type": "chlorination of a saturated carbon", "heat_of_reaction_kcal_per_mol": -26.0}
{"reaction": "CC(=O)C1CNC(F)O1 + water (O) = CC(O)(O)C1CNC(F)O1", "type": "hydration of the carbonyl group", "heat_of_reaction_kcal_per_mol": -7.9}
{"reaction": "CC(=O)C1CNC(F)O1 + hydrogen ([H][H]) = CC(O)C1CNC(F)O1", "type": "hydrogenation of the C=O bond", "heat_of_reaction_kcal_per_mol": -18.0}
{"reaction": "CC(=O)C1CNC(F)O1 + hydroxylamine (NO) = CC(=NO)C1CNC(F)O1 + water (O)", "type": "oxime formation", "heat_of_reaction_kcal_per_mol": -11.8}
{"reaction": "CC(=O)C1CNC(F)O1 + methane (C) = ethane (CC) + O=CC1CNC(F)O1", "type": "exchange of groups with methane", "heat_of_reaction_kcal_per_mol": 10.8}